**Effects of one substituent (calculated, isolated molecules, 298.15 K, ±2 kJ/mol)**

Bond dissociation enthalpy:

{"substituent": "vinyl", "molecule": "C=Cc1cc([N+](=O)[O-])[nH]n1", "product": "C=CC1=N[N]C([N+](=O)[O-])=C1 + [H]", "bond_dissociation_enthalpy_kj_per_mol": 433.5}
{"substituent": "methylsulfonyl", "molecule": "CS(=O)(=O)c1cc([N+](=O)[O-])[nH]n1", "product": "CS(=O)(=O)C1=N[N]C([N+](=O)[O-])=C1 + [H]", "bond_dissociation_enthalpy_kj_per_mol": 479.8}
{"substituent": "bromo", "molecule": "O=[N+]([O-])c1cc(Br)n[nH]1", "product": "O=[N+]([O-])C1=CC(Br)=N[N]1 + [H]", "bond_dissociation_enthalpy_kj_per_mol": 453.2}
{"substituent": "methoxy", "molecule": "COc1cc([N+](=O)[O-])[nH]n1", "product": "COC1=N[N]C([N+](=O)[O-])=C1 + [H]", "bond_dissociation_enthalpy_kj_per_mol": 420.1}
{"substituent": "methoxycarbonyl", "molecule": "COC(=O)c1cc([N+](=O)[O-])[nH]n1", "product": "COC(=O)C1=N[N]C([N+](=O)[O-])=C1 + [H]", "bond_dissociation_enthalpy_kj_per_mol": 478.4}

Deprotonation enthalpy:

{"substituent": "vinyl", "molecule": "C=CCC(=O)CC(C)C", "product": "C=CCC(=O)[CH-]C(C)C", "deprotonation_enthalpy_kj_per_mol": 1515.2}
{"substituent": "hydroxy", "molecule": "CC(C)CC(=O)CO", "product": "CC(C)[CH-]C(=O)CO", "deprotonation_enthalpy_kj_per_mol": 1493.8}
{"substituent": "isopropyl", "molecule": "CC(C)CC(=O)CC(C)C", "product": "CC(C)[CH-]C(=O)CC(C)C", "deprotonation_enthalpy_kj_per_mol": 1520.8}
{"substituent": "aminomethyl", "molecule": "CC(C)CC(=O)CCN", "product": "CC(C)[CH-]C(=O)CCN", "deprotonation_enthalpy_kj_per_mol": 1514.2}
{"substituent": "formyl", "molecule": "CC(C)CC(=O)CC=O", "product": "CC(C)[CH-]C(=O)CC=O", "deprotonation_enthalpy_kj_per_mol": 1481.4}

Loss of carbon dioxide:

{"substituent": "chloro", "molecule": "C=C(C)NC(Cl)C(=O)O", "product": "C=C(C)NCCl + O=C=O", "reaction_enthalpy_kj_per_mol": -31.7}
{"substituent": "H", "molecule": "C=C(C)NCC(=O)O", "product": "C=C(C)NC + O=C=O", "reaction_enthalpy_kj_per_mol": -23.3}
{"substituent": "tert-butyl", "molecule": "C=C(C)NC(C(=O)O)C(C)(C)C", "product": "C=C(C)NCC(C)(C)C + O=C=O", "reaction_enthalpy_kj_per_mol": -26.5}
{"substituent": "allyl", "molecule": "C=CCC(NC(=C)C)C(=O)O", "product": "C=CCCNC(=C)C + O=C=O", "reaction_enthalpy_kj_per_mol": -25.7}
{"substituent": "2-oxopropyl", "molecule": "C=C(C)NC(CC(C)=O)C(=O)O", "product": "C=C(C)NCCC(C)=O + O=C=O", "reaction_enthalpy_kj_per_mol": -19.0}